Heats of reaction, computed (isolated molecules, 298.15 K, ±3 kJ/mol):

reaction	heat of reaction (kJ/mol)	Gibbs energy of reaction (kJ/mol)
CC(=O)ONCCF + chlorine, ClCl = CC(=O)ONC(Cl)CF + hydrogen chloride, Cl	-130.3	-126.3
CC(=O)ONCCF + chlorine, ClCl = O=C(CCl)ONCCF + hydrogen chloride, Cl	-91.7	-87.4
CC(=O)ONCCF + methane, C = CCNOC(C)=O + fluoromethane, CF	19.7	14.4
CCOC1CCCCO1 + chlorine, ClCl = CCOC1(Cl)CCCCO1 + hydrogen chloride, Cl	-149.9	-145.8
CCOC1CCCCO1 + chlorine, ClCl = CCOC1CC(Cl)CCO1 + hydrogen chloride, Cl	-125.8	-124.1
CCOC1CCCCO1 + methane, C = ethane, CC + COC1CCCCO1	24.1	20.9